**Geometry of C[C@@]1([N+](=O)[O-])[C@H](/N=N/[C@H]2S[C@@]2(NN)[C@H](C=O)CNN)[C@H]1S(C)(=O)=O, C10H19N7O5S2 (calculated, gas phase, Å, at the energy minimum)**

Rotational constants (GHz): 0.341, 0.119, 0.099

43
C10H19N7O5S2
C 1.5224 0.7559 -1.4137
H -2.1745 -1.9097 -1.2110
C -1.8969 0.2491 -0.7747
H -0.0115 0.1073 1.3477
O 4.2784 2.2543 2.3075
C 3.5531 2.3465 1.3458
H -2.0202 0.9323 0.0580
N 1.6627 -0.9413 1.4327
H -1.5157 -2.1320 1.7286
H -4.5055 0.9973 -0.3437
N 3.7898 0.0692 -0.9755
H 3.6600 -0.4286 1.6756
C -2.6369 -1.0665 -0.7154
O -2.9686 0.7239 -3.8023
N -2.8259 -0.2387 -3.0681
H 5.1615 0.8352 0.3214
N -0.6211 0.2004 -1.4133
C 2.5778 1.2732 0.9172
H -2.3564 -3.5008 0.9013
H -4.3055 1.7490 -1.9417
H -5.2391 0.2489 -1.7634
H 1.5893 1.7327 1.0230
H 0.4349 -0.2420 2.8769
O -3.6491 -0.3089 1.5554
H 3.6102 -0.8727 -0.6545
H 1.5904 0.0334 -2.2179
H -2.9642 -2.8939 2.4655
S -3.5487 -1.4875 0.7413
N 0.3628 -0.6277 1.9362
H 5.4246 1.1301 -1.2745
C -3.1229 0.0092 -1.6200
H 3.5504 3.2529 0.7172
C 2.6803 0.0364 1.8008
S 2.3768 2.3237 -1.7028
N 0.2363 0.8555 -0.7883
H 1.9032 -1.8445 1.8148
C -4.3760 0.8072 -1.4060
C 2.7292 0.9353 -0.5649
O -4.7350 -2.1713 0.3253
O -2.4641 -1.3483 -3.4157
H 2.6059 0.3429 2.8508
C -2.4683 -2.6251 1.5349
N 5.1059 0.4378 -0.6103